Relaxed molecules, calculated positions (Å). Atoms in no particular order

C1: at (0.046, 1.359, -0.283)
H2: at (0.370, 2.219, -2.302)
C3: at (0.920, -0.975, -0.118)
C4: at (0.431, 1.295, -1.743)
H5: at (0.144, -1.810, -1.954)
O6: at (0.445, 0.768, 2.443)
C7: at (-1.146, 2.197, -0.109)
N8: at (-2.106, 2.828, 0.025)
H9: at (-1.064, -0.939, 3.560)
H10: at (1.068, 0.198, -3.393)
C11: at (0.950, -1.145, -1.631)
C12: at (-0.213, -0.034, 0.302)
H13: at (1.862, -0.547, 0.229)
C14: at (-1.235, -0.924, 2.488)
C15: at (0.824, 0.170, -2.339)
H16: at (1.881, -1.631, -1.929)
C17: at (-0.274, 0.019, 1.820)
H18: at (0.846, 1.823, 0.300)
H19: at (-2.252, -0.584, 2.282)
H20: at (-1.159, -0.418, -0.088)
H21: at (-1.140, -1.927, 2.072)
H22: at (0.804, -1.944, 0.370)

Bonds of each atom but hydrogen, with their lengths:
C1: C4 1.511, C7 1.467, C12 1.533, H18 1.093
C3: C11 1.523, C12 1.532, H13 1.091, H22 1.091
C4: C1 1.511, H2 1.082, C15 1.332
O6: C17 1.211
C7: C1 1.467, N8 1.157
N8: C7 1.157
C11: C3 1.523, H5 1.094, C15 1.499, H16 1.092
C12: C1 1.533, C3 1.532, C17 1.520, H20 1.093
C14: H9 1.086, C17 1.503, H19 1.092, H21 1.090
C15: C4 1.332, H10 1.082, C11 1.499
C17: O6 1.211, C12 1.520, C14 1.503

Double bonds: C4=C15, O6=C17
Triple bond: C7#N8

SMILES: CC(=O)[C@@H]1CCC=C[C@H]1C#N

Atoms in the order of the SMILES: C14, C17, O6, C12, C3, C11, C15, C4, C1, C7, N8

S1: at (-0.912, 0.736, 1.306)
H2: at (2.209, -2.208, 2.091)
C3: at (0.467, -0.306, 1.576)
H4: at (1.439, 0.151, 1.713)
C5: at (-0.738, 1.220, -0.447)
F6: at (0.392, 2.676, -1.912)
H7: at (-0.697, -2.052, 1.600)
H8: at (-1.681, 1.717, -0.679)
N9: at (1.255, -2.519, 2.147)
C10: at (-0.533, 0.054, -1.356)
F11: at (0.123, 3.354, 0.109)
C12: at (-1.427, -0.327, -2.266)
H13: at (-1.252, -1.187, -2.895)
H14: at (1.126, -3.474, 1.868)
H15: at (-2.356, 0.211, -2.402)
F16: at (1.559, 1.807, -0.324)
H17: at (0.390, -0.497, -1.228)
C18: at (0.342, 2.272, -0.635)
C19: at (0.289, -1.626, 1.735)

Bonds of each atom but hydrogen, with their lengths:
S1: C3 1.749, C5 1.827
C3: S1 1.749, H4 1.083, C19 1.341
C5: S1 1.827, H8 1.091, C10 1.493, C18 1.519
F6: C18 1.340
N9: H2 1.005, H14 1.003, C19 1.379
C10: C5 1.493, C12 1.331, H17 1.083
F11: C18 1.331
C12: C10 1.331, H13 1.080, H15 1.082
F16: C18 1.339
C18: C5 1.519, F6 1.340, F11 1.331, F16 1.339
C19: C3 1.341, H7 1.083, N9 1.379

Double bonds: C3=C19, C10=C12

SMILES: C=C[C@@H](S/C=C/N)C(F)(F)F

Atoms in the order of the SMILES: C12, C10, C5, S1, C3, C19, N9, C18, F6, F11, F16

H1: at (2.868, 1.020, -0.745)
H2: at (-0.341, -0.588, -1.959)
H3: at (0.374, 1.241, 0.855)
H4: at (1.589, 1.738, -2.590)
H5: at (0.636, -0.032, 3.643)
C6: at (0.424, 2.037, 3.320)
N7: at (0.218, -0.385, -3.953)
C8: at (-2.941, -1.084, 0.502)
H9: at (-0.772, 0.934, -2.699)
O10: at (1.598, -0.397, 1.217)
H11: at (0.987, -1.043, -3.927)
H12: at (-2.042, 0.901, 0.085)
C13: at (0.508, 0.770, 2.924)
C14: at (-0.819, -0.458, 1.220)
H15: at (-3.895, -0.977, 0.010)
H16: at (0.300, 2.839, 2.605)
H17: at (2.603, -1.419, -0.176)
H18: at (0.489, 0.337, -4.610)
H19: at (0.869, -1.323, -0.490)
C20: at (0.028, 0.195, -2.620)
C21: at (0.419, 0.349, 1.490)
C22: at (1.739, -0.755, -0.155)
S23: at (-0.976, -2.067, 1.810)
C24: at (-2.551, -2.219, 1.151)
C25: at (1.993, 0.441, -1.019)
C26: at (1.255, 0.852, -2.057)
C27: at (-1.940, -0.073, 0.540)
H28: at (-3.097, -3.140, 1.265)
H29: at (0.474, 2.304, 4.365)

Bonds of each atom but hydrogen, with their lengths:
C6: C13 1.330, H16 1.082, H29 1.080
N7: H11 1.012, H18 1.013, C20 1.466
C8: H15 1.079, C24 1.364, C27 1.423
O10: C21 1.422, C22 1.425
C13: H5 1.085, C6 1.330, C21 1.497
C14: C21 1.502, S23 1.721, C27 1.366
C20: H2 1.089, N7 1.466, H9 1.092, C26 1.501
C21: H3 1.096, O10 1.422, C13 1.497, C14 1.502
C22: O10 1.425, H17 1.090, H19 1.092, C25 1.497
S23: C14 1.721, C24 1.714
C24: C8 1.364, S23 1.714, H28 1.077
C25: H1 1.084, C22 1.497, C26 1.338
C26: H4 1.087, C20 1.501, C25 1.338
C27: C8 1.423, H12 1.080, C14 1.366

Double bonds: C6=C13, C25=C26
Aromatic bonds: C8:C24, C8:C27, C14:S23, C14:C27, S23:C24

SMILES: C=C[C@@H](OC/C=C\CN)c1cccs1

Atoms in the order of the SMILES: C6, C13, C21, O10, C22, C25, C26, C20, N7, C14, C27, C8, C24, S23